# Reaction thermochemistry (computed, isolated molecules, 298.15 K, from a machine-learned potential, ±3 kJ/mol)

{"reaction": "N#Cc1ccc(CC(N)C2CO2)cc1 + chlorine (ClCl) → N#Cc1ccc(C(Cl)C(N)C2CO2)cc1 + hydrogen chloride (Cl)", "reaction_enthalpy_kj_per_mol": -121.0, "delta_g_kj_per_mol": -118.0, "log10_k": 20.7}
{"reaction": "N#Cc1ccc(CC(N)C2CO2)cc1 + chlorine (ClCl) → N#Cc1ccc(CC(N)C2CO2)cc1Cl + hydrogen chloride (Cl)", "reaction_enthalpy_kj_per_mol": -113.4, "delta_g_kj_per_mol": -111.5, "log10_k": 19.5}
{"reaction": "N#Cc1ccc(CC(N)C2CO2)cc1 + methane (C) → CC(N)C1CO1 + Cc1ccc(C#N)cc1", "reaction_enthalpy_kj_per_mol": 13.4, "delta_g_kj_per_mol": 0.3, "log10_k": -0.1}
{"reaction": "N#Cc1ccc(CC(N)C2CO2)cc1 + water (O) → NC(=O)c1ccc(CC(N)C2CO2)cc1", "reaction_enthalpy_kj_per_mol": -73.0, "delta_g_kj_per_mol": -25.3, "log10_k": 4.4}
{"reaction": "NC(=O)C(N)CBr + water (O) → ammonia (N) + NC(CBr)C(=O)O", "reaction_enthalpy_kj_per_mol": 15.2, "delta_g_kj_per_mol": 16.5, "log10_k": -2.9}
{"reaction": "NC(=O)C(N)CBr + methane (C) → bromomethane (CBr) + CC(N)C(N)=O", "reaction_enthalpy_kj_per_mol": 19.1, "delta_g_kj_per_mol": 12.2, "log10_k": -2.1}
{"reaction": "NC(=O)C(N)CBr + chlorine (ClCl) → NC(=O)C(N)C(Cl)Br + hydrogen chloride (Cl)", "reaction_enthalpy_kj_per_mol": -114.0, "delta_g_kj_per_mol": -110.9, "log10_k": 19.4}
{"reaction": "NC(=O)C(N)CBr + hydrogen chloride (Cl) → NC(=O)C(N)CCl + hydrogen bromide (Br)", "reaction_enthalpy_kj_per_mol": 9.7, "delta_g_kj_per_mol": 8.6, "log10_k": -1.5}
{"reaction": "NC(=O)CC(N)CC(=O)O + methane (C) → acetamide (CC(N)=O) + CC(N)CC(=O)O", "reaction_enthalpy_kj_per_mol": 20.1, "delta_g_kj_per_mol": 2.5, "log10_k": -0.4}
{"reaction": "NC(=O)CC(N)CC(=O)O + water (O) → ammonia (N) + NC(CC(=O)O)CC(=O)O", "reaction_enthalpy_kj_per_mol": 10.5, "delta_g_kj_per_mol": 10.6, "log10_k": -1.9}
{"reaction": "NC(=O)CC(N)CC(=O)O + methane (C) → acetic acid (CC(=O)O) + CC(N)CC(N)=O", "reaction_enthalpy_kj_per_mol": 16.0, "delta_g_kj_per_mol": 3.7, "log10_k": -0.6}
{"reaction": "NC(=O)CC(N)CC(=O)O + methylamine (CN) → CNC(=O)CC(N)CC(N)=O + water (O)", "reaction_enthalpy_kj_per_mol": -29.4, "delta_g_kj_per_mol": -27.8, "log10_k": 4.9}